Tautomeric equilibria, calculated (isolated molecules, 298.15 K, machine-learned potential, ±0.5 kcal/mol):

tautomer A: tautomer B, ΔH (A to B) (kcal/mol), ΔG (A to B) (kcal/mol)
CCCC(=O)OP(=O)(O)O: CCC=C(O)OP(=O)(O)O, 23.0, 22.9
CC(=O)NC1CC(F)OC1=O: C=C(O)NC1CC(F)OC1=O, 24.5, 25.5
CC(=O)NC1CC(F)OC1=O: CC(O)=NC1=C(O)OC(F)C1, 34.0, 34.4
CC(=O)NC1CC(F)OC1=O: CC(O)=NC1CC(F)OC1=O, 11.2, 12.3
CC(=O)NC1CC(F)OC1=O: C=C(O)NC1=C(O)OC(F)C1, 47.0, 48.1